**Reaction enthalpies from bond strengths (calculated, gas phase, 298.15 K, bond dissociation enthalpies in kJ/mol, machine-learned potential, ±2 kJ/mol)**

N#Cc1nc(CO)co1 + N -> N#Cc1nc(CN)co1 + O; broken C-O in N#Cc1nc(CO)co1 347, N-H in N 449; formed C-N in N#Cc1nc(CN)co1 316, O-H in O 496; ΔH 796 - 812 = -16 kJ/mol